Enthalpies of homolysis of C=CC(Cl)CC(C=C)C(C)(C)C, computed (isolated molecules, 298.15 K, ±2 kJ/mol)

bond: radicals formed, enthalpy of homolysis (kJ/mol)
C-H: [CH]=CC(Cl)CC(C=C)C(C)(C)C + [H] (hydrogen atom), 467
C-H: [CH]=CC(CC(Cl)C=C)C(C)(C)C + [H] (hydrogen atom), 465
C-H: C=[C]C(Cl)CC(C=C)C(C)(C)C + [H] (hydrogen atom), 452
C-H: C=[C]C(CC(Cl)C=C)C(C)(C)C + [H] (hydrogen atom), 448
C-H: [CH2]C(C)(C)C(C=C)CC(Cl)C=C + [H] (hydrogen atom), 426
C-C: [CH]=C (vinyl radical) + C=CC(C[CH]Cl)C(C)(C)C, 414
C-C: C=CC(Cl)C[CH]C(C)(C)C + [CH]=C (vinyl radical), 413
C-H: C=CC(Cl)[CH]C(C=C)C(C)(C)C + [H] (hydrogen atom), 409
C-C: C=CC(Cl)CC(C=C)[C](C)C + [CH3] (methyl radical), 363
C-H: C=C[C](CC(Cl)C=C)C(C)(C)C + [H] (hydrogen atom), 358
C-H: C=C[C](Cl)CC(C=C)C(C)(C)C + [H] (hydrogen atom), 347
C-C: C=C[CH]Cl + [CH2]C(C=C)C(C)(C)C, 314
C-C: [CH2]C(Cl)C=C + C=C[CH]C(C)(C)C, 308
C-Cl: C=C[CH]CC(C=C)C(C)(C)C + [Cl] (chlorine atom), 299
C-C: C=C[CH]CC(Cl)C=C + C[C](C)C (tert-butyl radical), 295